Electron affinities of radicals, computed (isolated molecules, 298.15 K, ±0.6 kcal/mol):

radical: anion | electron affinity (kcal/mol)
CC(=O)[C]1CN(c2ccccc2)CCO1: CC(=O)[C-]1CN(c2ccccc2)CCO1 | 37.7
[CH2]C(=O)C1CN(c2ccccc2)CCO1: [CH2-]C(=O)C1CN(c2ccccc2)CCO1 | 48.5